# Conformers (calculated, isolated molecules, atoms numbered as in the SMILES, hydrogens last, machine-learned potential, ±0.1 kcal/mol)

## C=CC[C@H]1N[C@@H]1C(F)(F)F

| conformer | shape | relative energy (kcal/mol) |
| --- | --- | --- |
| 1 | C1-C2-C3-C4 120°; C2-C3-C4-N5 80°; N5-C6-C7-F8 -158° | 0.00 |
| 2 | C1-C2-C3-C4 5°; C2-C3-C4-N5 -154°; N5-C6-C7-F8 -37° | 0.16 |
| 3 | C1-C2-C3-C4 -119°; C2-C3-C4-N5 -37°; N5-C6-C7-F8 83° | 0.21 |
| 4 | C1-C2-C3-C4 -119°; C2-C3-C4-N5 -152°; N5-C6-C7-F8 83° | 0.23 |
| 5 | C1-C2-C3-C4 118°; C2-C3-C4-N5 -153°; N5-C6-C7-F8 82° | 0.47 |

## C=CC[C@H]1N[C@H]1C=O

| conformer | shape | relative energy (kcal/mol) |
| --- | --- | --- |
| 1 | C1-C2-C3-C4 119°; C2-C3-C4-N5 -153°; N5-C6-C7-O8 9° | 0.00 |
| 2 | C1-C2-C3-C4 -113°; C2-C3-C4-N5 -156°; N5-C6-C7-O8 12° | 0.22 |
| 3 | C1-C2-C3-C4 120°; C2-C3-C4-N5 78°; N5-C6-C7-O8 11° | 0.66 |
| 4 | C1-C2-C3-C4 -118°; C2-C3-C4-N5 73°; N5-C6-C7-O8 11° | 0.66 |
| 5 | C1-C2-C3-C4 118°; C2-C3-C4-N5 -152°; N5-C6-C7-O8 -157° | 1.75 |

## C=CC[C@H]1N[C@@H]1Oc1ccccc1

| conformer | shape | relative energy (kcal/mol) |
| --- | --- | --- |
| 1 | C1-C2-C3-C4 -115°; C2-C3-C4-N5 84°; N5-C6-O7-C8 83°; C6-O7-C8-C9 170° | 0.00 |
| 2 | C1-C2-C3-C4 -121°; C2-C3-C4-N5 -45°; N5-C6-O7-C8 -157°; C6-O7-C8-C9 2° | 0.30 |
| 3 | C1-C2-C3-C4 -3°; C2-C3-C4-N5 -167°; N5-C6-O7-C8 -165°; C6-O7-C8-C9 4° | 0.40 |
| 4 | C1-C2-C3-C4 -115°; C2-C3-C4-N5 -161°; N5-C6-O7-C8 -160°; C6-O7-C8-C9 5° | 0.61 |
| 5 | C1-C2-C3-C4 -116°; C2-C3-C4-N5 83°; N5-C6-O7-C8 -158°; C6-O7-C8-C9 -174° | 0.77 |

## C=CC[C@H]1N[C@@H]1[Si](C)(C)C

| conformer | shape | relative energy (kcal/mol) |
| --- | --- | --- |
| 1 | C1-C2-C3-C4 -118°; C2-C3-C4-N5 -153°; N5-C6-Si7-C8 -153° | 0.00 |
| 2 | C1-C2-C3-C4 3°; C2-C3-C4-N5 -156°; N5-C6-Si7-C8 73° | 0.23 |
| 3 | C1-C2-C3-C4 116°; C2-C3-C4-N5 -155°; N5-C6-Si7-C8 -33° | 0.39 |
| 4 | C1-C2-C3-C4 -124°; C2-C3-C4-N5 -39°; N5-C6-Si7-C8 -35° | 0.47 |
| 5 | C1-C2-C3-C4 -115°; C2-C3-C4-N5 86°; N5-C6-Si7-C8 -152° | 0.75 |

## C=CC[C@H]1N[C@@H]1c1ccc(N)cc1

| conformer | shape | relative energy (kcal/mol) |
| --- | --- | --- |
| 1 | C1-C2-C3-C4 8°; C2-C3-C4-N5 -157°; N5-C6-C7-C8 -14°; C9-C10-N11-H24 156° | 0.00 |
| 2 | C1-C2-C3-C4 121°; C2-C3-C4-N5 78°; N5-C6-C7-C8 141°; C9-C10-N11-H24 -27° | 0.12 |
| 3 | C1-C2-C3-C4 -117°; C2-C3-C4-N5 -156°; N5-C6-C7-C8 66°; C9-C10-N11-H24 -157° | 1.15 |
| 4 | C1-C2-C3-C4 -117°; C2-C3-C4-N5 -155°; N5-C6-C7-C8 -121°; C9-C10-N11-H24 26° | 1.20 |
| 5 | C1-C2-C3-C4 114°; C2-C3-C4-N5 -158°; N5-C6-C7-C8 -125°; C9-C10-N11-H24 -157° | 1.52 |

## C=CC[C@H]1N[C@H]1c1ccc(OC)cc1

| conformer | shape | relative energy (kcal/mol) |
| --- | --- | --- |
| 1 | C1-C2-C3-C4 -6°; C2-C3-C4-N5 74°; N5-C6-C7-C8 -28°; C9-C10-O11-C12 0° | 0.00 |
| 2 | C1-C2-C3-C4 119°; C2-C3-C4-N5 -167°; N5-C6-C7-C8 -25°; C9-C10-O11-C12 0° | 0.04 |
| 3 | C1-C2-C3-C4 120°; C2-C3-C4-N5 -168°; N5-C6-C7-C8 -28°; C9-C10-O11-C12 -179° | 0.20 |
| 4 | C1-C2-C3-C4 5°; C2-C3-C4-N5 -167°; N5-C6-C7-C8 -30°; C9-C10-O11-C12 0° | 0.22 |
| 5 | C1-C2-C3-C4 5°; C2-C3-C4-N5 -167°; N5-C6-C7-C8 -31°; C9-C10-O11-C12 -180° | 0.31 |